Computed conformers of FC(F)/C=C/C=C\c1ccncc1 (isolated molecules, atoms numbered as in the SMILES, hydrogens last, machine-learned potential, ±0.4 kJ/mol)

conformer: shape | relative energy (kJ/mol)
- 1: F1-C2-C4-C5 -120°; C4-C5-C6-C7 177°; C6-C7-C8-C9 139° | 0.0
- 2: F1-C2-C4-C5 121°; C4-C5-C6-C7 180°; C6-C7-C8-C9 -90° | 5.9
- 3: F1-C2-C4-C5 -118°; C4-C5-C6-C7 -40°; C6-C7-C8-C9 139° | 15.9
- 4: F1-C2-C4-C5 120°; C4-C5-C6-C7 42°; C6-C7-C8-C9 40° | 17.7